Computed conformers (gas phase, atoms numbered as in the SMILES, hydrogens last, ±0.1 kcal/mol)

FC(F)(F)O/C=C/CBr

conformer: shape | ΔE (kcal/mol)
1: F1-C2-O5-C6 60°; C2-O5-C6-C7 179°; C6-C7-C8-Br9 113° | 0.00
2: F1-C2-O5-C6 60°; C2-O5-C6-C7 3°; C6-C7-C8-Br9 114° | 1.10
3: F1-C2-O5-C6 -60°; C2-O5-C6-C7 -179°; C6-C7-C8-Br9 -1° | 1.11
4: F1-C2-O5-C6 -179°; C2-O5-C6-C7 -1°; C6-C7-C8-Br9 0° | 2.45

FC(F)(F)O/C=C\CBr

1: F1-C2-O5-C6 -60°; C2-O5-C6-C7 180°; C6-C7-C8-Br9 111° | 0.00
2: F1-C2-O5-C6 -175°; C2-O5-C6-C7 -4°; C6-C7-C8-Br9 109° | 5.40

FC(F)/C=C/CBr

1: F1-C2-C4-C5 124°; C4-C5-C6-Br7 118° | 0.00
2: F1-C2-C4-C5 6°; C4-C5-C6-Br7 116° | 0.74
3: F1-C2-C4-C5 122°; C4-C5-C6-Br7 0° | 0.92

CC(=O)O/C=C/CCl

1: C1-C2-O4-C5 178°; C2-O4-C5-C6 177°; C5-C6-C7-Cl8 -115° | 0.00
2: C1-C2-O4-C5 180°; C2-O4-C5-C6 180°; C5-C6-C7-Cl8 0° | 1.29
3: C1-C2-O4-C5 178°; C2-O4-C5-C6 -13°; C5-C6-C7-Cl8 114° | 3.18
4: C1-C2-O4-C5 -180°; C2-O4-C5-C6 -6°; C5-C6-C7-Cl8 -2° | 3.88
5: C1-C2-O4-C5 -6°; C2-O4-C5-C6 146°; C5-C6-C7-Cl8 114° | 6.82